# Calculated conformers of [SiH3]COCOCOc1ccccc1 (gas phase, atoms numbered as in the SMILES, hydrogens last, machine-learned potential, ±0.4 kJ/mol)

conformer	shape	ΔE (kJ/mol)
1	Si1-C2-O3-C4 178°; C2-O3-C4-O5 -68°; O3-C4-O5-C6 -71°; C4-O5-C6-O7 -71°; O5-C6-O7-C8 -73°	0.0
2	Si1-C2-O3-C4 -174°; C2-O3-C4-O5 63°; O3-C4-O5-C6 66°; C4-O5-C6-O7 -82°; O5-C6-O7-C8 -71°	0.4
3	Si1-C2-O3-C4 178°; C2-O3-C4-O5 -72°; O3-C4-O5-C6 -80°; C4-O5-C6-O7 162°; O5-C6-O7-C8 -77°	8.7
4	Si1-C2-O3-C4 176°; C2-O3-C4-O5 -71°; O3-C4-O5-C6 -177°; C4-O5-C6-O7 -66°; O5-C6-O7-C8 -73°	10.4
5	Si1-C2-O3-C4 169°; C2-O3-C4-O5 -72°; O3-C4-O5-C6 -71°; C4-O5-C6-O7 -170°; O5-C6-O7-C8 -79°	12.2